Bond lengths and angles (calculated, gas phase, atoms numbered as in the SMILES, hydrogens last):

**O=C(O)CCNC(=O)CS**

bond,length (Å)
O1=C2,1.205
C2-O3,1.346
C2-C4,1.502
C4-C5,1.519
C5-N6,1.446
N6-C7,1.347
C7=O8,1.221
C7-C9,1.521
C9-S10,1.809
O3-H11,0.966
C4-H12,1.090
C4-H13,1.091
C5-H14,1.087
C5-H15,1.087
N6-H16,1.007
C9-H17,1.089
C9-H18,1.086
S10-H19,1.337

angle,value (degrees)
O1-C2-O3,122.6
O1-C2-C4,125.4
O3-C2-C4,112.0
C2-C4-C5,111.6
C4-C5-N6,112.2
C5-N6-C7,120.7
N6-C7-O8,123.5
N6-C7-C9,117.4
O8-C7-C9,119.1
C7-C9-S10,118.3

**N#C[C@]1(S)CC[C@H]1CC(=O)c1ncccn1**

bond,length (Å)
N1#C2,1.158
C2-C3,1.456
C3-S4,1.814
C3-C5,1.556
C5-C6,1.542
C6-C7,1.540
C7-C8,1.518
C8-C9,1.511
C9=O10,1.210
C9-C11,1.514
C11:N12,1.333
N12:C13,1.330
C13:C14,1.390
C14:C15,1.385
C15:N16,1.335
C7-C3,1.564
N16:C11,1.335
S4-H17,1.342
C5-H18,1.088
C5-H19,1.087
C6-H20,1.088
C6-H21,1.086
C7-H22,1.091
C8-H23,1.089
C8-H24,1.089
C13-H25,1.082
C14-H26,1.079
C15-H27,1.082

angle,value (degrees)
N1-C2-C3,176.8
C2-C3-S4,111.5
C2-C3-C5,117.0
C2-C3-C7,115.1
S4-C3-C5,108.2
S4-C3-C7,115.8
C5-C3-C7,87.1
C3-C5-C6,88.7
C5-C6-C7,88.4
C6-C7-C8,119.7
C6-C7-C3,88.5
C8-C7-C3,120.3
C7-C8-C9,111.1
C8-C9-O10,121.9

**N#C[C@]1(S)CC[C@@H]1CC(=O)c1ncccn1**

bond,length (Å)
N1#C2,1.158
C2-C3,1.458
C3-S4,1.809
C3-C5,1.555
C5-C6,1.541
C6-C7,1.545
C7-C8,1.511
C8-C9,1.507
C9=O10,1.209
C9-C11,1.514
C11:N12,1.333
N12:C13,1.331
C13:C14,1.389
C14:C15,1.385
C15:N16,1.335
C7-C3,1.568
N16:C11,1.334
S4-H17,1.339
C5-H18,1.086
C5-H19,1.088
C6-H20,1.089
C6-H21,1.086
C7-H22,1.089
C8-H23,1.093
C8-H24,1.093
C13-H25,1.082
C14-H26,1.079
C15-H27,1.082

angle,value (degrees)
N1-C2-C3,176.6
C2-C3-S4,111.5
C2-C3-C5,112.0
C2-C3-C7,111.2
S4-C3-C5,112.9
S4-C3-C7,119.2
C5-C3-C7,88.2
C3-C5-C6,89.2
C5-C6-C7,89.6
C6-C7-C8,116.6
C6-C7-C3,88.6
C8-C7-C3,119.2
C7-C8-C9,113.6
C8-C9-O10,122.8

**[SiH3]C#CCOc1ccccc1**

bond,length (Å)
Si1-C2,1.821
C2#C3,1.214
C3-C4,1.465
C4-O5,1.414
O5-C6,1.368
C6:C7,1.395
C7:C8,1.385
C8:C9,1.394
C9:C10,1.386
C10:C11,1.395
C11:C6,1.391
Si1-H12,1.472
Si1-H13,1.472
Si1-H14,1.472
C4-H15,1.087
C4-H16,1.093
C7-H17,1.080
C8-H18,1.081
C9-H19,1.080
C10-H20,1.081
C11-H21,1.079

angle,value (degrees)
Si1-C2-C3,179.4
C2-C3-C4,179.5
C3-C4-O5,113.3
C4-O5-C6,117.6
O5-C6-C7,115.1
O5-C6-C11,124.6
C7-C6-C11,120.3
C6-C7-C8,119.9
C7-C8-C9,120.5
C8-C9-C10,119.3
C9-C10-C11,121.0
C10-C11-C6,119.1

**Cc1cc2c(N(C)C(=O)Nc3cc(C=O)c[nH]3)cncc2cn1**

bond,length (Å)
C1-C2,1.495
C2:C3,1.375
C3:C4,1.410
C4:C5,1.421
C5-N6,1.421
N6-C7,1.457
N6-C8,1.376
C8=O9,1.226
C8-N10,1.368
N10-C11,1.394
C11:C12,1.369
C12:C13,1.428
C13-C14,1.452
C14=O15,1.214
C13:C16,1.380
C16:N17,1.362
C5:C18,1.373
C18:N19,1.359
N19:C20,1.313
C20:C21,1.414
C21:C22,1.416
C22:N23,1.310
N23:C2,1.368
C21:C4,1.407
N17:C11,1.368
C1-H24,1.089
C1-H25,1.087
C1-H26,1.089
C3-H27,1.082
C7-H28,1.092
C7-H29,1.084
C7-H30,1.087
N10-H31,1.005
C12-H32,1.076
C14-H33,1.105
C16-H34,1.075
N17-H35,1.008
C18-H36,1.083
C20-H37,1.084
C22-H38,1.085

angle,value (degrees)
C1-C2-C3,122.1
C1-C2-N23,115.2
C3-C2-N23,122.8
C2-C3-C4,119.3
C3-C4-C5,125.2
C3-C4-C21,118.0
C5-C4-C21,116.8
C4-C5-N6,120.9
C4-C5-C18,118.9
N6-C5-C18,120.3
C5-N6-C7,117.2
C5-N6-C8,121.5
C7-N6-C8,118.1
N6-C8-O9,122.4

**COc1ccc(/C=C/CCC(=O)O)cc1**

bond,length (Å)
C1-O2,1.414
O2-C3,1.359
C3:C4,1.389
C4:C5,1.395
C5:C6,1.392
C6-C7,1.466
C7=C8,1.338
C8-C9,1.497
C9-C10,1.525
C10-C11,1.503
C11=O12,1.203
C11-O13,1.349
C6:C14,1.404
C14:C15,1.379
C15:C3,1.399
C1-H16,1.091
C1-H17,1.085
C1-H18,1.091
C4-H19,1.079
C5-H20,1.083
C7-H21,1.087
C8-H22,1.084
C9-H23,1.090
C9-H24,1.092
C10-H25,1.090
C10-H26,1.092
O13-H27,0.965
C14-H28,1.081
C15-H29,1.081

angle,value (degrees)
C1-O2-C3,116.8
O2-C3-C4,124.7
O2-C3-C15,115.7
C4-C3-C15,119.6
C3-C4-C5,119.3
C4-C5-C6,122.1
C5-C6-C7,119.3
C5-C6-C14,117.5
C7-C6-C14,123.2
C6-C7-C8,126.8
C7-C8-C9,123.4
C8-C9-C10,112.6
C9-C10-C11,112.9
C10-C11-O12,126.1